**Geometry, calculated (gas phase, Å, at the energy minimum)**

N#CC[C@H](F)CCF, C5H7F2N

15
C5H7F2N
F -2.5897 0.9517 0.0186
C -0.4170 0.3062 -0.6541
C 2.3503 -0.4881 0.0028
H 1.6996 -0.4352 1.9876
H 0.1289 -0.2550 -1.4147
H -2.1734 0.4824 -1.8902
H 1.6448 1.1098 1.1414
C 1.4619 0.0403 1.0377
H -2.2241 -0.8724 -0.7380
N 3.0346 -0.8924 -0.8359
H -0.1422 1.3578 -0.7516
C -0.0070 -0.1885 0.7141
C -1.8992 0.1549 -0.8895
F -0.2555 -1.5546 0.7835
H -0.6120 0.2830 1.4882

Rotational constants (GHz): 4.117, 1.049, 0.988

N#CC[C@H](F)CCO, C5H8FNO

16
C5H8FNO
O 1.8162 -1.6620 -0.5710
H 0.5866 1.3696 -0.0344
C 0.5561 0.3251 -0.3474
H -2.7169 -0.2860 0.6130
C -1.9604 0.1924 -0.0065
H 2.0530 -0.3553 1.0284
H 2.6208 -2.1247 -0.3356
H -0.5807 -1.4331 0.1330
C -0.5912 -0.3661 0.3511
H -2.1816 -0.0398 -1.0481
H 2.6884 0.2234 -0.5226
C 1.8811 -0.3396 -0.0497
H 0.3779 0.2995 -1.4242
N -2.0850 2.7885 0.3099
F -0.4220 -0.2333 1.7267
C -2.0423 1.6414 0.1775

Rotational constants (GHz): 4.121, 1.072, 1.010

N#Cc1ccc([C@H](F)CC(F)(F)F)cc1, C10H7F4N

22
C10H7F4N
C -0.6978 0.8655 1.1915
C 1.3982 0.3201 0.1348
F -0.5220 -1.0787 -3.8045
C -1.4085 -1.5093 -2.8944
F -1.8893 0.9626 -1.2624
H -0.5936 1.3105 3.2909
N 2.5640 1.1468 4.7433
F -1.5311 -2.8317 -3.0563
C -0.6811 0.2871 -1.2599
H -1.7631 1.0263 1.1236
H -0.0826 0.6972 -2.0743
C 1.3351 0.8337 2.4819
F -2.5834 -0.9593 -3.1936
C -0.0436 1.0295 2.4050
H 3.1282 0.3374 1.4087
H 1.9610 0.0565 -0.7515
C 0.0195 0.5084 0.0540
C 2.0145 1.0065 3.7336
C -0.9489 -1.1904 -1.4945
H -0.0326 -1.7544 -1.3265
H -1.7028 -1.5420 -0.7918
C 2.0596 0.4777 1.3424

Rotational constants (GHz): 1.778, 0.236, 0.224

N#Cc1ccc([C@H](F)C[SiH3])cc1, C9H10FNSi

22
C9H10FNSi
H -3.2348 0.5528 -0.5931
H -1.5849 3.0963 0.0766
N 2.6634 -4.3746 0.6513
C -0.2337 1.6944 -0.7849
F 0.7490 2.6742 -0.9354
H -3.5649 1.6056 1.5452
C 1.5936 -2.0827 0.0822
C 0.5257 -2.0186 -0.8118
H 1.8925 1.2112 0.8179
H -0.8655 -0.7354 -1.8116
H -2.0936 -0.2893 1.3438
C 0.4361 0.3756 -0.5156
C 2.0896 -0.9170 0.6716
C -1.1669 2.1201 0.3301
Si -2.5822 0.9314 0.6779
H -0.5839 2.2449 1.2461
H 2.9233 -0.9779 1.3556
C 2.1877 -3.3503 0.3952
C -0.0434 -0.7881 -1.1099
H -0.7698 1.6465 -1.7341
H 0.1550 -2.9234 -1.2702
C 1.5080 0.3045 0.3732

Rotational constants (GHz): 1.499, 0.439, 0.381